## Calculated geometry (isolated molecules, Å, at the energy minimum)

23
C8H9NO4S
H -2.435 -1.568 -2.116
H 3.963 2.386 0.488
C 3.205 1.938 1.123
O -2.918 -1.075 1.082
C 2.054 0.637 -1.064
H 2.296 2.534 1.137
C -2.787 -1.559 -1.100
O 1.829 -0.254 1.366
H -4.588 -2.901 -1.051
N -0.360 0.283 -0.989
C 0.671 1.205 -0.831
H -4.578 -2.190 1.586
H -0.889 0.447 1.010
H 3.590 1.786 2.129
C -1.093 0.025 0.026
O 4.056 -0.366 0.266
C -3.929 -1.918 0.774
C -2.224 -0.860 -0.073
C -3.901 -2.249 -0.545
O 0.501 2.373 -0.562
S 2.830 0.327 0.516
H 2.680 1.333 -1.618
H 2.027 -0.334 -1.555

Structure: CS(=O)(=O)CC(=O)/N=C/c1ccco1